## Conformers, calculated (gas phase, atoms numbered as in the SMILES, hydrogens last, ±0.4 kJ/mol)

### OCc1ccnc(Oc2ccccc2)n1

{"conformer": "1", "shape": "H16-O1-C2-C3 1°; O1-C2-C3-C4 179°; N6-C7-O8-C9 -178°; C7-O8-C9-C10 -100°; hydrogen bond O1-H···N15 1.99 Å", "delta_e_kj_per_mol": 0.0}
{"conformer": "2", "shape": "H16-O1-C2-C3 0°; O1-C2-C3-C4 -180°; N6-C7-O8-C9 -3°; C7-O8-C9-C10 -77°; hydrogen bond O1-H···N15 2.00 Å", "delta_e_kj_per_mol": 0.0}

### N[SiH2]OCc1ccco1

{"conformer": "1", "shape": "H10-N1-Si2-O3 -76°; N1-Si2-O3-C4 -81°; Si2-O3-C4-C5 68°; O3-C4-C5-C6 97°", "delta_e_kj_per_mol": 0.0}
{"conformer": "2", "shape": "H10-N1-Si2-O3 84°; N1-Si2-O3-C4 164°; Si2-O3-C4-C5 58°; O3-C4-C5-C6 -106°", "delta_e_kj_per_mol": 4.9}
{"conformer": "3", "shape": "H10-N1-Si2-O3 68°; N1-Si2-O3-C4 61°; Si2-O3-C4-C5 -179°; O3-C4-C5-C6 -3°", "delta_e_kj_per_mol": 4.9}
{"conformer": "4", "shape": "H10-N1-Si2-O3 -70°; N1-Si2-O3-C4 175°; Si2-O3-C4-C5 -176°; O3-C4-C5-C6 -106°", "delta_e_kj_per_mol": 7.9}
{"conformer": "5", "shape": "H10-N1-Si2-O3 -75°; N1-Si2-O3-C4 -180°; Si2-O3-C4-C5 180°; O3-C4-C5-C6 0°", "delta_e_kj_per_mol": 8.2}

### N#Cc1n[nH]nc1S[C@H](O)[C@H]1CC[C@H]2OCC[C@H]2S1

{"conformer": "1", "shape": "N6-C7-S8-C9 1°; C7-S8-C9-O10 -57°; S8-C9-O10-H22 69°; S8-C9-C11-C12 -170°; C9 on C11 axial; O15 on C14 equatorial; C17 on C18 axial; hydrogen bond O10-H···N6 2.01 Å", "delta_e_kj_per_mol": 0.0}
{"conformer": "2", "shape": "N6-C7-S8-C9 24°; C7-S8-C9-O10 -74°; S8-C9-O10-H22 66°; S8-C9-C11-C12 -74°; hydrogen bond O10-H···N6 2.19 Å", "delta_e_kj_per_mol": 2.2}
{"conformer": "3", "shape": "N6-C7-S8-C9 17°; C7-S8-C9-O10 -68°; S8-C9-O10-H22 69°; S8-C9-C11-C12 66°; C9 on C11 axial; O15 on C14 equatorial; C17 on C18 axial; hydrogen bond O10-H···N6 2.08 Å", "delta_e_kj_per_mol": 2.8}
{"conformer": "4", "shape": "N6-C7-S8-C9 -102°; C7-S8-C9-O10 -55°; S8-C9-O10-H22 -69°; S8-C9-C11-C12 -70°", "delta_e_kj_per_mol": 5.7}
{"conformer": "5", "shape": "N6-C7-S8-C9 22°; C7-S8-C9-O10 -72°; S8-C9-O10-H22 66°; S8-C9-C11-C12 -64°; hydrogen bond O10-H···N6 2.14 Å", "delta_e_kj_per_mol": 6.9}

### N#Cc1n[nH]nc1S[C@H](O)[C@H]1CC[C@@H]2OCC[C@H]2S1

{"conformer": "1", "shape": "N6-C7-S8-C9 10°; C7-S8-C9-O10 -63°; S8-C9-O10-H22 69°; S8-C9-C11-C12 -176°; C9 on C11 equatorial; O15 on C14 equatorial; C17 on C18 equatorial; hydrogen bond O10-H···N6 2.05 Å", "delta_e_kj_per_mol": 0.0}
{"conformer": "2", "shape": "N6-C7-S8-C9 16°; C7-S8-C9-O10 -68°; S8-C9-O10-H22 70°; S8-C9-C11-C12 69°; C9 on C11 equatorial; O15 on C14 equatorial; C17 on C18 equatorial; hydrogen bond O10-H···N6 2.12 Å", "delta_e_kj_per_mol": 3.0}
{"conformer": "3", "shape": "N6-C7-S8-C9 -50°; C7-S8-C9-O10 74°; S8-C9-O10-H22 -56°; S8-C9-C11-C12 -169°; C9 on C11 equatorial; O15 on C14 equatorial; C17 on C18 equatorial; hydrogen bond O10-H···N6 2.21 Å", "delta_e_kj_per_mol": 3.6}
{"conformer": "4", "shape": "N6-C7-S8-C9 -49°; C7-S8-C9-O10 74°; S8-C9-O10-H22 -57°; S8-C9-C11-C12 -166°; C9 on C11 equatorial; O15 on C14 equatorial; C17 on C18 equatorial; hydrogen bond O10-H···N6 2.22 Å", "delta_e_kj_per_mol": 3.7}
{"conformer": "5", "shape": "N6-C7-S8-C9 19°; C7-S8-C9-O10 -70°; S8-C9-O10-H22 67°; S8-C9-C11-C12 -69°; C9 on C11 equatorial; O15 on C14 equatorial; C17 on C18 equatorial; hydrogen bond O10-H···N6 2.12 Å", "delta_e_kj_per_mol": 3.8}

### N#Cc1n[nH]nc1S[C@H](O)[C@H]1CC[C@@H]2OCC[C@@H]2S1

{"conformer": "1", "shape": "N6-C7-S8-C9 125°; C7-S8-C9-O10 -51°; S8-C9-O10-H22 -68°; S8-C9-C11-C12 -58°", "delta_e_kj_per_mol": 0.0}
{"conformer": "2", "shape": "N6-C7-S8-C9 -17°; C7-S8-C9-O10 60°; S8-C9-O10-H22 -64°; S8-C9-C11-C12 168°; C9 on C11 axial; O15 on C14 axial; C17 on C18 equatorial; hydrogen bond O10-H···N6 2.03 Å", "delta_e_kj_per_mol": 0.2}
{"conformer": "3", "shape": "N6-C7-S8-C9 13°; C7-S8-C9-O10 -67°; S8-C9-O10-H22 71°; S8-C9-C11-C12 72°; C9 on C11 equatorial; O15 on C14 equatorial; C17 on C18 axial; hydrogen bond O10-H···N6 2.12 Å", "delta_e_kj_per_mol": 1.9}
{"conformer": "4", "shape": "N6-C7-S8-C9 -45°; C7-S8-C9-O10 53°; S8-C9-O10-H22 -51°; S8-C9-C11-C12 -66°; hydrogen bond O10-H···N6 2.01 Å", "delta_e_kj_per_mol": 2.0}
{"conformer": "5", "shape": "N6-C7-S8-C9 -101°; C7-S8-C9-O10 -58°; S8-C9-O10-H22 -66°; S8-C9-C11-C12 -66°; C9 on C11 equatorial; O15 on C14 equatorial; C17 on C18 axial", "delta_e_kj_per_mol": 3.2}

### CS[C@H]1CCCCN1[C@H](C)Br

{"conformer": "1", "shape": "C1-S2-C3-C4 137°; C7-N8-C9-C10 57°; S2 on C3 equatorial; C9 on N8 equatorial", "delta_e_kj_per_mol": 0.0}
{"conformer": "2", "shape": "C1-S2-C3-C4 176°; C7-N8-C9-C10 43°; S2 on C3 axial; C9 on N8 axial", "delta_e_kj_per_mol": 2.5}
{"conformer": "3", "shape": "C1-S2-C3-C4 66°; C7-N8-C9-C10 47°", "delta_e_kj_per_mol": 15.9}
{"conformer": "4", "shape": "C1-S2-C3-C4 -60°; C7-N8-C9-C10 53°", "delta_e_kj_per_mol": 16.5}
{"conformer": "5", "shape": "C1-S2-C3-C4 175°; C7-N8-C9-C10 41°", "delta_e_kj_per_mol": 16.7}